# Calculated proton affinities of ClC1CN(c2ccccc2)CCO1 (gas phase, 298.15 K, ±2 kJ/mol)

ion formed: atom | proton affinity (kJ/mol)
- ClC1C[NH+](c2ccccc2)CCO1: N | 933
- ClC1CN(c2ccccc2)CC[OH+]1: O | 785